# Electron affinities of radicals (computed, gas phase, 298.15 K, ±0.5 kcal/mol)

{"radical": "[CH2]S(=O)(=O)c1cccnc1N", "anion": "[CH2-]S(=O)(=O)c1cccnc1N", "electron_affinity_kcal_per_mol": 58.9}
{"radical": "[CH2]S(=O)(=O)c1cccnc1", "anion": "[CH2-]S(=O)(=O)c1cccnc1", "electron_affinity_kcal_per_mol": 59.4}
{"radical": "[CH2]S(=O)(=O)c1cccnc1-c1ccccc1", "anion": "[CH2-]S(=O)(=O)c1cccnc1-c1ccccc1", "electron_affinity_kcal_per_mol": 59.8}
{"radical": "[CH2]S(=O)(=O)c1cccnc1Cc1ccccc1", "anion": "[CH2-]S(=O)(=O)c1cccnc1Cc1ccccc1", "electron_affinity_kcal_per_mol": 60.1}
{"radical": "[CH2]S(=O)(=O)c1cccnc1-c1ccc(Cl)cc1", "anion": "[CH2-]S(=O)(=O)c1cccnc1-c1ccc(Cl)cc1", "electron_affinity_kcal_per_mol": 62.8}
{"radical": "[CH2]S(=O)(=O)c1cccnc1O", "anion": "[CH2-]S(=O)(=O)c1cccnc1O", "electron_affinity_kcal_per_mol": 66.2}
{"radical": "CS(=O)(=O)c1cccnc1[NH]", "anion": "CS(=O)(=O)c1cccnc1[NH-]", "electron_affinity_kcal_per_mol": 70.1}
{"radical": "CS(=O)(=O)c1cccnc1[O]", "anion": "CS(=O)(=O)c1cccnc1[O-]", "electron_affinity_kcal_per_mol": 82.9}